Distorted molecules, calculated positions (Å) and forces (eV/Å, ±0.009). Atoms in the order of the SMILES, hydrogens last

**O=C(O)[C@H]([SiH3])NCO**

Energy above the relaxed shape: 4.255 eV

{"atoms": ["O", "C", "O", "C", "Si", "N", "C", "O", "H", "H", "H", "H", "H", "H", "H", "H", "H"],
 "positions": [[-2.132, 0.035, -0.708], [-1.272, 0.679, 0.073], [-1.514, 1.768, 0.782], [0.266, 0.437, 0.053], [1.163, 1.621, -0.992], [0.594, -0.965, -0.27], [0.374, -1.886, 0.649], [-1.018, -1.856, 1.338], [-2.35, 1.773, 0.622], [0.724, 0.594, 1.129], [1.023, 1.206, -2.4], [0.938, 3.078, -0.925], [2.606, 1.411, -0.692], [-0.05, -1.335, -1.068], [1.285, -1.669, 1.762], [0.596, -2.881, 0.306], [-1.59, -1.943, 0.775]],
 "forces": [[3.981, 3.437, 4.327], [-0.017, -3.343, -4.03], [6.672, -1.16, 0.849], [-1.378, -1.77, 3.04], [2.012, 0.514, -1.74], [-1.459, 1.673, -5.052], [0.553, -1.292, 7.896], [12.236, 1.438, 9.036], [-9.207, 1.571, -0.778], [-1.228, -0.172, -1.766], [-0.238, 0.035, -0.044], [-0.45, -0.156, 0.365], [-0.246, 0.049, 0.123], [1.606, 1.67, 0.967], [-2.929, -0.671, -3.137], [-0.165, -0.317, -0.102], [-9.743, -1.507, -9.956]]}

**Cc1ccc([C@H]2O[C@H]2F)cc1**

Energy above the relaxed shape: 1.419 eV

{"atoms": ["C", "C", "C", "C", "C", "C", "O", "C", "F", "C", "C", "H", "H", "H", "H", "H", "H", "H", "H", "H"],
 "positions": [[-3.133, -0.871, 0.869], [-1.611, -0.472, 0.567], [-0.896, -1.201, -0.33], [0.394, -0.801, -0.609], [0.92, 0.286, 0.056], [2.366, 0.747, -0.197], [3.214, -0.241, -0.856], [2.895, 0.971, -1.611], [2.103, 0.598, -2.621], [0.216, 0.97, 0.913], [-1.132, 0.558, 1.248], [-3.124, -1.933, 1.143], [-3.559, -0.267, 1.655], [-3.761, -0.826, -0.125], [-1.267, -2.054, -0.849], [0.952, -1.327, -1.378], [2.781, 1.302, 0.544], [3.614, 1.606, -1.813], [0.622, 1.829, 1.491], [-1.683, 1.076, 1.936]],
 "forces": [[1.117, -0.639, -2.667], [-5.421, -1.786, 0.901], [1.696, -0.111, -1.068], [-0.312, -1.146, -0.892], [4.238, -0.353, -2.572], [-1.997, -2.168, -4.101], [0.421, 2.082, 0.089], [-4.202, -5.635, 3.725], [-0.148, 0.889, -0.627], [-3.454, 2.379, 4.386], [4.258, 1.366, -1.415], [-0.229, 0.255, 0.181], [-0.143, 0.132, 0.021], [1.123, 0.201, 1.99], [-0.549, -0.378, -0.156], [0.129, 0.14, 0.355], [1.385, 1.381, 2.216], [3.465, 2.849, -1.289], [-0.113, -0.662, -0.639], [-1.264, 1.204, 1.563]]}

**CS(=O)(=O)/C=C/C=N\OC(F)(F)F**

Energy above the relaxed shape: 0.386 eV

{"atoms": ["C", "S", "O", "O", "C", "C", "C", "N", "O", "C", "F", "F", "F", "H", "H", "H", "H", "H", "H"],
 "positions": [[-1.014, 2.503, -2.28], [-1.849, 1.258, -1.348], [-2.973, 0.802, -2.085], [-2.046, 1.743, -0.012], [-0.679, -0.032, -1.301], [-0.101, -0.384, -0.088], [0.763, -1.558, -0.031], [1.428, -1.906, 1.021], [1.124, -1.15, 2.126], [1.796, -1.619, 3.153], [1.52, -2.929, 3.498], [1.465, -0.872, 4.207], [3.102, -1.52, 2.996], [-0.761, 2.071, -3.282], [-1.734, 3.312, -2.399], [-0.155, 2.841, -1.741], [-0.498, -0.579, -2.203], [-0.351, 0.144, 0.778], [0.999, -2.082, -0.888]],
 "forces": [[-0.499, -0.554, -1.187], [0.19, 0.703, 0.751], [-0.491, -0.333, -0.637], [0.267, -0.049, -0.165], [1.1, -0.671, 2.593], [-1.006, -0.621, -3.482], [0.085, 1.988, 2.51], [0.029, -1.113, -1.462], [-1.386, 0.771, -0.845], [0.83, -1.374, 3.041], [0.199, 1.691, -0.881], [-0.14, -0.183, -0.371], [0.253, -0.257, -0.201], [-0.145, 0.464, 0.917], [0.033, -0.035, -0.024], [0.515, 0.12, 0.244], [0.032, -0.145, -0.386], [-0.238, 0.729, 1.123], [0.372, -1.135, -1.54]]}

**C[C@H](CF)C(=O)O**

Energy above the relaxed shape: 1.261 eV

{"atoms": ["C", "C", "C", "F", "C", "O", "O", "H", "H", "H", "H", "H", "H", "H"],
 "positions": [[-0.703, -0.169, -1.223], [0.347, -0.133, -0.121], [0.016, -1.312, 0.759], [0.183, -2.481, 0.107], [0.26, 1.119, 0.542], [-0.205, 1.317, 1.763], [0.842, 2.065, -0.123], [-0.326, 0.68, -2.019], [-1.65, 0.032, -0.905], [-0.697, -1.095, -1.783], [1.347, -0.314, -0.542], [0.73, -1.327, 1.638], [-1.018, -1.282, 1.203], [0.755, 2.922, 0.468]],
 "forces": [[3.896, 2.132, -4.008], [-1.048, -3.4, -1.288], [0.403, 0.689, 3.496], [0.05, -0.816, -0.94], [-1.366, 1.715, 7.453], [1.677, -0.884, -5.53], [0.125, 3.859, 0.926], [-1.396, -1.954, 1.717], [-2.479, 0.714, 1.021], [0.128, -0.234, 0.151], [-0.307, 0.354, 0.077], [-0.791, 0.027, -0.789], [0.899, 0.17, -0.679], [0.214, -2.374, -1.606]]}

**CCP(=O)(OC)OC**

Energy above the relaxed shape: 2.973 eV

{"atoms": ["C", "C", "P", "O", "O", "C", "O", "C", "H", "H", "H", "H", "H", "H", "H", "H", "H", "H", "H"],
 "positions": [[1.1, -2.372, 0.606], [0.158, -1.193, 0.973], [0.06, 0.192, 0.034], [1.434, 0.681, -0.4], [-0.996, 1.154, 0.428], [-0.452, 2.339, 1.255], [-0.7, -0.429, -1.277], [-0.856, 0.4, -2.465], [0.873, -2.668, -0.289], [1.243, -2.982, 1.451], [2.136, -1.895, 0.613], [0.509, -0.841, 2.07], [-0.83, -1.582, 1.111], [-1.314, 3.021, 1.264], [0.346, 2.745, 0.673], [-0.239, 1.881, 2.197], [-1.325, -0.505, -3.17], [0.213, 0.703, -2.87], [-1.501, 1.06, -2.327]],
 "forces": [[3.147, 5.481, 4.34], [0.96, -2.051, 5.121], [5.128, -1.394, -7.449], [-2.451, 0.02, 1.563], [-1.722, 4.383, 2.823], [-2.402, -1.139, -1.485], [0.405, 0.572, 0.832], [6.414, -9.526, -2.97], [-1.106, -2.629, -4.729], [-0.797, -1.564, 0.488], [-1.1, -0.492, -0.736], [-0.884, -0.545, -2.221], [-0.782, -0.142, 0.199], [0.491, -0.291, 0.343], [0.734, 0.146, 0.15], [0.464, 0.434, 0.634], [1.227, 2.914, 1.139], [-2.433, -0.296, 0.842], [-5.291, 6.12, 1.118]]}

**C[C@H](OO)[C@H]1CO1**

Energy above the relaxed shape: 0.198 eV

{"atoms": ["C", "C", "O", "O", "C", "C", "O", "H", "H", "H", "H", "H", "H", "H", "H"],
 "positions": [[-0.995, 0.772, 1.308], [-0.765, -0.025, 0.041], [-0.501, -1.371, 0.479], [-0.745, -2.223, -0.63], [0.342, 0.505, -0.778], [1.754, 0.152, -0.455], [1.039, -0.414, -1.585], [-1.86, 0.365, 1.919], [-0.066, 0.727, 1.939], [-1.184, 1.835, 1.057], [-1.699, -0.077, -0.536], [0.061, -2.035, -1.133], [0.177, 1.491, -1.283], [2.535, 0.828, -0.724], [1.875, -0.539, 0.324]],
 "forces": [[0.082, 0.2, 1.096], [-1.492, -0.895, 0.825], [0.097, 0.963, 0.459], [0.024, -0.469, -0.459], [1.265, 1.493, -0.505], [-1.727, 0.527, -1.095], [0.441, -0.336, -0.209], [1.064, 0.478, -0.912], [-0.875, 0.08, -0.494], [0.043, -0.567, 0.197], [0.266, 0.103, -0.028], [-0.019, -0.151, -0.309], [-0.007, -0.904, 0.555], [0.396, 0.218, -0.052], [0.444, -0.741, 0.931]]}

**Nc1ccc([C@H]2N[C@H]2[C@H]2CO2)cc1**

Energy above the relaxed shape: 6.827 eV

{"atoms": ["N", "C", "C", "C", "C", "C", "N", "C", "C", "C", "O", "C", "C", "H", "H", "H", "H", "H", "H", "H", "H", "H", "H", "H", "H"],
 "positions": [[-3.493, 0.465, -2.304], [-2.4, 0.044, -1.553], [-2.512, 0.609, -0.086], [-1.493, 0.087, 0.803], [-0.439, -0.616, 0.422], [0.689, -0.901, 1.497], [1.724, -1.81, 0.935], [1.893, -0.435, 1.303], [2.285, 0.399, 0.224], [2.749, 1.996, 0.707], [3.654, 0.868, 0.251], [-0.532, -1.262, -0.912], [-1.288, -0.747, -1.727], [-3.378, 0.231, -3.256], [-3.891, 1.279, -1.993], [-3.311, 1.085, 0.272], [-1.454, 0.593, 1.941], [0.25, -1.214, 2.48], [2.045, -2.452, 1.578], [2.571, -0.381, 2.321], [1.953, 0.364, -0.649], [2.769, 2.259, 1.582], [2.663, 2.733, -0.119], [0.358, -1.772, -1.123], [-1.496, -1.142, -2.783]],
 "forces": [[2.67, -3.628, -0.664], [-2.12, 4.491, 8.095], [5.12, -5.265, -3.796], [-2.926, 5.093, 2.856], [1.789, -3.294, -0.444], [-9.475, -4.38, -0.665], [-1.541, 0.431, -2.224], [9.274, 1.6, 3.707], [5.342, 6.52, 7.526], [-0.479, -6.434, -12.569], [-1.216, 0.821, 0.977], [7.688, -0.567, 9.539], [-8.729, 1.757, -11.164], [-0.569, 0.517, -1.129], [-0.999, 2.057, 0.181], [-2.968, 1.953, 1.087], [-0.299, -1.487, -2.951], [0.664, 0.801, -0.882], [0.854, -1.285, 1.861], [-1.473, 0.692, -2.707], [-3.182, -0.649, -7.164], [0.367, 2.276, 9.331], [-0.05, -0.545, 0.936], [0.701, -1.378, -0.668], [1.561, -0.098, 0.93]]}

**Cc1ccc(/C=C\C=C\C(C)C)cc1**

Energy above the relaxed shape: 4.342 eV

{"atoms": ["C", "C", "C", "C", "C", "C", "C", "C", "C", "C", "C", "C", "C", "C", "H", "H", "H", "H", "H", "H", "H", "H", "H", "H", "H", "H", "H", "H", "H", "H", "H", "H"],
 "positions": [[3.735, -0.936, -3.588], [2.8, -1.146, -2.412], [2.324, -2.425, -2.345], [1.383, -2.859, -1.243], [1.167, -1.878, -0.139], [0.248, -2.132, 0.887], [-0.692, -1.352, 1.498], [-1.213, -0.058, 1.033], [-2.085, 0.663, 1.731], [-2.31, 2.095, 1.239], [-3.992, 2.194, 1.194], [-1.881, 3.104, 2.397], [1.726, -0.643, -0.402], [2.569, -0.338, -1.453], [3.717, 0.25, -3.882], [3.463, -1.474, -4.518], [4.651, -1.282, -3.404], [2.529, -3.201, -2.968], [0.995, -3.802, -1.102], [0.28, -3.049, 1.364], [-1.129, -1.873, 2.329], [-0.615, 0.262, 0.046], [-2.294, 0.351, 2.724], [-1.954, 2.392, 0.337], [-4.216, 1.386, 0.358], [-4.234, 3.032, 0.833], [-4.408, 1.748, 2.105], [-0.791, 3.096, 2.398], [-2.27, 4.15, 2.021], [-2.361, 2.954, 3.458], [1.473, 0.218, 0.323], [2.911, 0.744, -1.548]],
 "forces": [[-3.82, 4.338, -1.94], [2.497, -4.557, -5.565], [-4.587, -1.693, 5.177], [3.43, 5.103, 0.106], [0.823, -1.049, -4.953], [-1.693, 1.362, 1.855], [0.293, -0.103, -1.284], [2.85, -1.385, -1.609], [1.949, 2.204, -2.294], [-5.335, -0.791, 6.496], [4.396, -9.053, -0.208], [-1.559, 1.245, -0.951], [-0.63, 2.266, 2.622], [-0.958, 6.37, 3.518], [0.478, -2.876, 0.7], [-0.512, 0.307, 0.631], [3.858, -0.781, 1.09], [0.794, -1.614, -2.258], [-0.65, -2.066, -0.269], [0.506, -2.027, 0.571], [-0.606, 0.29, 0.388], [-2.048, -0.252, 2.138], [-0.799, -0.02, 0.637], [1.389, 0.318, -2.551], [0.054, 1.56, 1.519], [-2.45, 6.63, -1.952], [0.004, 0.927, -0.151], [-0.018, 0.289, 0.578], [0.981, -1.743, 0.915], [1.019, -0.152, -2.203], [0.651, -1.538, -1.06], [-0.308, -1.509, 0.308]]}